# Bond lengths and angles (calculated, isolated molecules, atoms numbered as in the SMILES, hydrogens last)

## O/N=C\c1cncc(Cl)c1

bond: length (Å)
O1-N2: 1.395
N2=C3: 1.281
C3-C4: 1.464
C4:C5: 1.401
C5:N6: 1.330
N6:C7: 1.333
C7:C8: 1.390
C8-Cl9: 1.727
C8:C10: 1.384
C10:C4: 1.399

angle: value (degrees)
O1-N2-C3: 113.2
N2-C3-C4: 132.2
C3-C4-C5: 116.0
C3-C4-C10: 126.5
C5-C4-C10: 117.5
C4-C5-N6: 124.6
C5-N6-C7: 117.4
N6-C7-C8: 122.3
C7-C8-Cl9: 119.3
C7-C8-C10: 120.6
Cl9-C8-C10: 120.1
C8-C10-C4: 117.6

## NCCC[C@H](Cl)c1ccc(N)cc1

bond: length (Å)
N1-C2: 1.464
C2-C3: 1.521
C3-C4: 1.525
C4-C5: 1.520
C5-Cl6: 1.815
C5-C7: 1.498
C7:C8: 1.391
C8:C9: 1.390
C9:C10: 1.394
C10-N11: 1.397
C10:C12: 1.398
C12:C13: 1.385
C13:C7: 1.395

angle: value (degrees)
N1-C2-C3: 110.8
C2-C3-C4: 114.2
C3-C4-C5: 114.9
C4-C5-Cl6: 109.7
C4-C5-C7: 112.9
Cl6-C5-C7: 110.3
C5-C7-C8: 119.9
C5-C7-C13: 121.8
C8-C7-C13: 118.3
C7-C8-C9: 121.2
C8-C9-C10: 120.3
C9-C10-N11: 120.8
C9-C10-C12: 118.7
N11-C10-C12: 120.5

## C[C@H]1CCC[C@]2(C(N)=O)CS[C@]12[N+](=O)[O-]

bond: length (Å)
C1-C2: 1.522
C2-C3: 1.522
C3-C4: 1.521
C4-C5: 1.521
C5-C6: 1.526
C6-C7: 1.549
C7-N8: 1.354
C7=O9: 1.215
C6-C10: 1.550
C10-S11: 1.840
S11-C12: 1.827
C12-N13: 1.500
N13=O14: 1.218
N13-O15: 1.222
C12-C2: 1.546
C12-C6: 1.557

angle: value (degrees)
C1-C2-C3: 113.4
C1-C2-C12: 112.1
C3-C2-C12: 112.2
C2-C3-C4: 109.3
C3-C4-C5: 110.3
C4-C5-C6: 114.5
C5-C6-C7: 107.5
C5-C6-C10: 117.0
C5-C6-C12: 116.3
C7-C6-C10: 108.8
C7-C6-C12: 114.4
C10-C6-C12: 92.2
C6-C7-N8: 117.6
C6-C7-O9: 120.3